A relaxed molecule, calculated positions (nm). Atoms in the order of the SMILES, hydrogens last

{"atoms": ["C", "Si", "C", "C", "O", "C", "C", "C", "C", "O", "H", "H", "H", "H", "H", "H", "H", "H", "H", "H", "H", "H", "H", "H", "H", "H"],
 "positions": [[-0.1864, -0.1891, 0.0347], [-0.1991, -0.0102, -0.0148], [-0.3352, 0.0766, 0.0757], [-0.2186, 0.0039, -0.1993], [-0.0605, 0.0694, 0.0319], [0.0632, 0.0391, -0.0148], [0.1719, 0.109, 0.0183], [0.3088, 0.073, -0.03], [0.3938, 0.0142, 0.082], [0.3388, -0.1062, 0.1321], [-0.1741, -0.199, 0.1426], [-0.2766, -0.2435, 0.006], [-0.1018, -0.2383, -0.0134], [-0.4322, 0.0324, 0.0522], [-0.3388, 0.182, 0.0483], [-0.3204, 0.0703, 0.1835], [-0.3111, -0.0439, -0.232], [-0.1363, -0.0441, -0.2522], [-0.2219, 0.1084, -0.2302], [0.0703, -0.0458, -0.0825], [0.1607, 0.1929, 0.0859], [0.3595, 0.1612, -0.0698], [0.3021, -0.0003, -0.1105], [0.4931, -0.0109, 0.0452], [0.4052, 0.0877, 0.1624], [0.2457, -0.0893, 0.1493]]}

Bonds of each atom but hydrogen, with their lengths:
C1: Si2 0.1861, H11 0.1090, H12 0.1092, H13 0.1090
Si2: C1 0.1861, C3 0.1851, C4 0.1861, O5 0.1665
C3: Si2 0.1851, H14 0.1092, H15 0.1090, H16 0.1090
C4: Si2 0.1861, H17 0.1091, H18 0.1090, H19 0.1090
O5: Si2 0.1665, C6 0.1356
C6: O5 0.1356, C7 0.1334, H20 0.1088
C7: C6 0.1334, C8 0.1496, H21 0.1083
C8: C7 0.1496, C9 0.1524, H22 0.1092, H23 0.1091
C9: C8 0.1524, O10 0.1415, H24 0.1088, H25 0.1095
O10: C9 0.1415, H26 0.0962

Double bond: C6=C7

SMILES: C[Si](C)(C)O/C=C/CCO